Electron affinities of radicals, calculated (isolated molecules, 298.15 K, ±0.7 kcal/mol):

radical: anion, electron affinity (kcal/mol)
CC(C)c1nnc(CC(=O)NC#COCC=N[O])n1C(C)C: CC(C)c1nnc(CC(=O)NC#COCC=N[O-])n1C(C)C, 52.4
CC(C)c1nnc([CH]C(=O)NC#COCC=NO)n1C(C)C: CC(C)c1nnc([CH-]C(=O)NC#COCC=NO)n1C(C)C, 54.3
CC(C)c1nnc(CC(=O)[N]C#COCC=NO)n1C(C)C: CC(C)c1nnc(CC(=O)[N-]C#COCC=NO)n1C(C)C, 72.6
CC(C)c1nnncc1CC1C[N]c2nncnc2C(Cl)C1: CC(C)c1nnncc1CC1C[N-]c2nncnc2C(Cl)C1, 75.1
CC(C)C1=NN=C[N]1: CC(C)c1nnc[n-]1, 75.4